One bond to hydrogen stretched or pressed: calculated positions (bohr) and forces (hartree/bohr, ±0.00018); atoms in the order of the SMILES, hydrogens last

molecule             bond     relaxed length (bohr)  length (bohr)  force on H, away from its neighbour (hartree/bohr)  energy above the relaxed shape (hartree)
CC(=O)C/C=N/CP(C)C   C5–H16   2.071                  1.823          0.1202                                              0.0131
CC(C)/C=C/Oc1ccccc1  C11–H25  2.042                  2.451          -0.0814                                             0.0203

CC(=O)C/C=N/CP(C)C

atom  x (bohr)  y (bohr)  z (bohr)  Fx (hartree/bohr)  Fy (hartree/bohr)  Fz (hartree/bohr)
C1    5.606     1.510     1.453     -0.0001            0.0004             0.0003
C2    6.166     -0.222    -0.729    0.0004             -0.0002            -0.0005
O3    7.845     -1.774    -0.678    -0.0001            -0.0001            0.0003
C4    4.452     0.035     -3.027    -0.0009            0.0027             0.0002
C5    1.969     -1.214    -2.475    0.0022             0.1136             -0.0055
N6    -0.006    0.078     -2.054    -0.0018            0.0056             0.0005
C7    -2.273    -1.281    -1.342    0.0006             -0.0008            -0.0003
P8    -2.983    -0.592    2.024     0.0001             0.0001             -0.0003
C9    -3.940    2.722     1.681     0.0003             0.0002             0.0002
C10   -6.115    -2.081    2.174     0.0003             -0.0002            -0.0004
H11   6.096     3.442     0.925     -0.0001            -0.0003            -0.0001
H12   3.590     1.488     1.876     -0.0002            0.0001             0.0001
H13   6.692     0.946     3.098     0.0002             0.0000             -0.0001
H14   4.098     2.022     -3.436    0.0004             -0.0003            0.0001
H15   5.386     -0.880    -4.613    0.0004             -0.0002            -0.0003
H16   1.966     -3.035    -2.392    -0.0008            -0.1201            0.0055
H17   -2.088    -3.334    -1.569    -0.0005            -0.0004            0.0001
H18   -3.841    -0.614    -2.508    0.0001             -0.0002            0.0001
H19   -2.297    3.847     1.166     -0.0002            -0.0001            0.0000
H20   -4.667    3.413     3.479     0.0000             0.0000             -0.0001
H21   -5.389    2.952     0.231     0.0000             -0.0001            0.0001
H22   -5.922    -4.130    2.121     0.0000             0.0001             0.0000
H23   -7.334    -1.474    0.626     0.0000             0.0000             0.0000
H24   -7.007    -1.578    3.959     -0.0003            0.0000             0.0003

CC(C)/C=C/Oc1ccccc1

atom  x (bohr)  y (bohr)  z (bohr)  Fx (hartree/bohr)  Fy (hartree/bohr)  Fz (hartree/bohr)
C1    3.312     6.082     0.003     0.0004             0.0000             0.0001
C2    3.794     3.455     -1.090    0.0007             0.0001             0.0005
C3    5.510     3.628     -3.405    0.0000             0.0003             -0.0001
C4    1.350     2.186     -1.744    -0.0004            -0.0003            -0.0001
C5    0.667     -0.042    -0.810    0.0004             -0.0001            0.0004
O6    -1.491    -1.239    -1.607    -0.0003            -0.0002            -0.0002
C7    -2.724    -2.722    0.120     0.0000             -0.0001            0.0010
C8    -2.522    -2.373    2.716     0.0001             0.0002             0.0009
C9    -3.866    -3.959    4.333     0.0003             0.0005             -0.0024
C10   -5.414    -5.848    3.376     -0.0030            -0.0040            -0.0006
C11   -5.623    -6.153    0.769     -0.0427            -0.0511            -0.0270
C12   -4.281    -4.601    -0.862    -0.0028            -0.0036            -0.0027
H13   2.116     5.988     1.675     0.0000             -0.0001            0.0001
H14   2.369     7.273     -1.390    -0.0003            0.0002             -0.0001
H15   5.085     6.996     0.519     -0.0001            0.0000             -0.0001
H16   4.749     2.311     0.344     -0.0003            0.0001             -0.0002
H17   7.286     4.559     -2.931    -0.0001            0.0000             0.0001
H18   5.932     1.761     -4.159    -0.0001            -0.0002            0.0000
H19   4.598     4.725     -4.893    -0.0001            0.0000             0.0000
H20   0.102     3.123     -3.074    0.0000             0.0001             -0.0001
H21   1.808     -1.094    0.529     -0.0002            0.0001             -0.0003
H22   -1.370    -0.867    3.471     0.0000             -0.0001            -0.0002
H23   -3.706    -3.691    6.350     -0.0002            -0.0001            0.0005
H24   -6.451    -7.068    4.642     0.0001             0.0003             0.0000
H25   -7.073    -7.902    -0.150    0.0483             0.0580             0.0305
H26   -4.406    -4.818    -2.888    0.0002             0.0003             0.0000